Computed vibrations (isolated molecules, harmonic):

**C=C(CO/C=C/CCl)[N+](=O)[O-], C6H8ClNO3**

Harmonic vibrations (cm^-1): 38, 42, 60, 94, 106, 149, 229, 268, 312, 356, 379, 400, 417, 543, 627, 647, 707, 736, 827, 834, 892, 906, 959, 962, 976, 1027, 1059, 1122, 1192, 1218, 1255, 1266, 1286, 1335, 1377, 1385, 1406, 1442, 1495, 1507, 1592, 1705, 1726, 3036, 3080, 3093, 3153, 3187, 3200, 3207, 3294
Zero-point energy: 3.850 eV
Entropy at 298.15 K (vibrations below 60 cm^-1 counted as 60): 453.5 J/(mol K)
Rotational constants (GHz): 2.394, 0.309, 0.283

**C#CCC(=O)c1cccc(Cc2ccccc2)c1, C17H14O**

Harmonic vibrations (cm^-1): 18, 26, 35, 51, 65, 107, 147, 166, 205, 238, 305, 321, 326, 345, 403, 409, 432, 451, 479, 509, 557, 586, 621, 628, 641, 662, 688, 704, 713, 740, 770, 807, 836, 859, 888, 911, 926, 940, 953, 961, 979, 988, 1005, 1007, 1017, 1019, 1050, 1070, 1098, 1109, 1172, 1180, 1190, 1198, 1200, 1227, 1230, 1293, 1305, 1320, 1337, 1353, 1354, 1367, 1463, 1468, 1482, 1492, 1524, 1533, 1631, 1634, 1652, 1656, 1747, 2178, 3037, 3044, 3080, 3119, 3170, 3171, 3172, 3184, 3195, 3195, 3196, 3206, 3214, 3459
Zero-point energy: 6.968 eV
Entropy at 298.15 K (vibrations below 60 cm^-1 counted as 60): 529.8 J/(mol K)
Rotational constants (GHz): 0.634, 0.330, 0.245

**NS(=O)(=O)CSc1nnno1, C2H4N4O3S2**

Harmonic vibrations (cm^-1): 42, 60, 64, 165, 182, 236, 254, 278, 336, 388, 427, 486, 506, 513, 572, 627, 668, 722, 732, 794, 850, 927, 984, 1023, 1065, 1082, 1161, 1195, 1259, 1307, 1414, 1426, 1444, 1484, 1589, 3089, 3167, 3550, 3670
Zero-point energy: 2.463 eV
Entropy at 298.15 K (vibrations below 60 cm^-1 counted as 60): 433.8 J/(mol K)
Rotational constants (GHz): 2.006, 0.516, 0.468